## Computed bonds broken and formed (gas phase, 298.15 K, bond dissociation enthalpies in kJ/mol, machine-learned potential, ±2 kJ/mol)

CCC=NCCC + Br (hydrogen bromide) -> CCC=NBr + CCC (propane): ΔH 71.5 kJ/mol
  broken: N-C in CCC=NCCC 316.0, Br-H in Br (hydrogen bromide) 364.7
  formed: N-Br in CCC=NBr 185.1, C-H in CCC (propane) 424.1

CCCC=NCC(C)=O + [H][H] (hydrogen) -> C (methane) + CCCC=NCC=O: ΔH -20.6 kJ/mol
  broken: C-C in CCCC=NCC(C)=O 357.6, H-H in [H][H] (hydrogen) 435.4
  formed: C-H in C (methane) 438.0, C-H in CCCC=NCC=O 375.6